# Conformers of O=C(O)C[SiH2]OCc1ccc(Cl)cc1 (computed, isolated molecules, atoms numbered as in the SMILES, hydrogens last, ±0.004 eV)

| conformer | shape | relative energy (eV) |
| --- | --- | --- |
| 1 | O1-C2-O3-H15 1°; O1-C2-C4-Si5 -86°; C2-C4-Si5-O6 79°; C4-Si5-O6-C7 -61°; Si5-O6-C7-C8 -62° | 0.000 |
| 2 | O1-C2-O3-H15 5°; O1-C2-C4-Si5 -59°; C2-C4-Si5-O6 -52°; C4-Si5-O6-C7 81°; Si5-O6-C7-C8 -103° | 0.004 |
| 3 | O1-C2-O3-H15 -3°; O1-C2-C4-Si5 109°; C2-C4-Si5-O6 -51°; C4-Si5-O6-C7 117°; Si5-O6-C7-C8 -72° | 0.019 |
| 4 | O1-C2-O3-H15 1°; O1-C2-C4-Si5 -74°; C2-C4-Si5-O6 94°; C4-Si5-O6-C7 -48°; Si5-O6-C7-C8 96° | 0.028 |
| 5 | O1-C2-O3-H15 1°; O1-C2-C4-Si5 -94°; C2-C4-Si5-O6 41°; C4-Si5-O6-C7 58°; Si5-O6-C7-C8 -162° | 0.030 |